Bonds broken and formed (calculated, gas phase, 298.15 K, bond dissociation enthalpies in kcal/mol, ±0.5 kcal/mol):

CCC(=O)NCC#N + Br -> CCC(=O)NCBr + C#N
Broken: C-C in CCC(=O)NCC#N 110.4, Br-H in Br 87.2
Formed: C-Br in CCC(=O)NCBr 65.0, C-H in C#N 126.3
ΔH = 197.6 - 191.3 = 6.3 kcal/mol